Bond strengths of C=CCc1nsc2cc(C)c(C(Cc3nnns3)C(C)=O)cc12, calculated (isolated molecules, 298.15 K, ±0.03 eV)

{"bond": "C-C", "radicals_formed": "C=CCc1nsc2cc(C)c([CH]C(C)=O)cc12 + [CH2]c1nnns1", "bond_dissociation_enthalpy_ev": 2.832}
{"bond": "C-C", "radicals_formed": "C=CCc1nsc2cc(C)c([CH]Cc3nnns3)cc12 + acetyl radical (C[C]=O)", "bond_dissociation_enthalpy_ev": 3.109}
{"bond": "C-H", "radicals_formed": "C=C[CH]c1nsc2cc(C)c(C(Cc3nnns3)C(C)=O)cc12 + hydrogen atom ([H])", "bond_dissociation_enthalpy_ev": 3.433}
{"bond": "C-C", "radicals_formed": "C=CCc1nsc2cc(C)c(C([C]=O)Cc3nnns3)cc12 + methyl radical ([CH3])", "bond_dissociation_enthalpy_ev": 3.752}
{"bond": "C-C", "radicals_formed": "allyl radical ([CH2]C=C) + CC(=O)C(Cc1nnns1)c1cc2[c]nsc2cc1C", "bond_dissociation_enthalpy_ev": 3.866}
{"bond": "C-C", "radicals_formed": "vinyl radical ([CH]=C) + [CH2]c1nsc2cc(C)c(C(Cc3nnns3)C(C)=O)cc12", "bond_dissociation_enthalpy_ev": 3.880}
{"bond": "C-H", "radicals_formed": "[CH2]c1cc2snc(CC=C)c2cc1C(Cc1nnns1)C(C)=O + hydrogen atom ([H])", "bond_dissociation_enthalpy_ev": 3.898}
{"bond": "C-H", "radicals_formed": "C=CCc1nsc2cc(C)c([C](Cc3nnns3)C(C)=O)cc12 + hydrogen atom ([H])", "bond_dissociation_enthalpy_ev": 3.906}
{"bond": "C-H", "radicals_formed": "C=CCc1nsc2cc(C)c(C([CH]c3nnns3)C(C)=O)cc12 + hydrogen atom ([H])", "bond_dissociation_enthalpy_ev": 3.918}
{"bond": "C-H", "radicals_formed": "[CH2]C(=O)C(Cc1nnns1)c1cc2c(CC=C)nsc2cc1C + hydrogen atom ([H])", "bond_dissociation_enthalpy_ev": 4.182}
{"bond": "C-C", "radicals_formed": "C=CCc1nsc2cc(C)[c]cc12 + CC(=O)[CH]Cc1nnns1", "bond_dissociation_enthalpy_ev": 4.201}
{"bond": "C-C", "radicals_formed": "C=CCc1nsc2c[c]c(C(Cc3nnns3)C(C)=O)cc12 + methyl radical ([CH3])", "bond_dissociation_enthalpy_ev": 4.503}
{"bond": "C-H", "radicals_formed": "C=[C]Cc1nsc2cc(C)c(C(Cc3nnns3)C(C)=O)cc12 + hydrogen atom ([H])", "bond_dissociation_enthalpy_ev": 4.724}
{"bond": "C-H", "radicals_formed": "[CH]=CCc1nsc2cc(C)c(C(Cc3nnns3)C(C)=O)cc12 + hydrogen atom ([H])", "bond_dissociation_enthalpy_ev": 4.826}
{"bond": "C-C", "radicals_formed": "[CH2]C(C(C)=O)c1cc2c(CC=C)nsc2cc1C + [c]1nnns1", "bond_dissociation_enthalpy_ev": 4.854}
{"bond": "C-H", "radicals_formed": "C=CCc1nsc2cc(C)c(C(Cc3nnns3)C(C)=O)[c]c12 + hydrogen atom ([H])", "bond_dissociation_enthalpy_ev": 4.895}
{"bond": "C-H", "radicals_formed": "C=CCc1nsc2[c]c(C)c(C(Cc3nnns3)C(C)=O)cc12 + hydrogen atom ([H])", "bond_dissociation_enthalpy_ev": 4.919}